# Computed conformers (gas phase, atoms numbered as in the SMILES, hydrogens last, ±0.4 kJ/mol)

## CO[C@](O)(CCN)C(C)C

conformer,shape,energy above the lowest (kJ/mol)
1,C1-O2-C3-O4 -58°; O2-C3-O4-H14 -60°; O2-C3-C5-C6 92°; C3-C5-C6-N7 -43°; C5-C6-N7-H19 -49°; hydrogen bond O4-H···N7 1.94 Å,0.00
2,C1-O2-C3-O4 -14°; O2-C3-O4-H14 -86°; O2-C3-C5-C6 63°; C3-C5-C6-N7 66°; C5-C6-N7-H19 -171°; hydrogen bond O4-H···N7 1.85 Å,2.43
3,C1-O2-C3-O4 58°; O2-C3-O4-H14 -158°; O2-C3-C5-C6 -176°; C3-C5-C6-N7 -64°; C5-C6-N7-H19 -74°; hydrogen bond O4-H···N7 1.91 Å,4.39
4,C1-O2-C3-O4 -172°; O2-C3-O4-H14 -77°; O2-C3-C5-C6 40°; C3-C5-C6-N7 44°; C5-C6-N7-H19 -90°; hydrogen bond O4-H···N7 1.95 Å,8.73
5,C1-O2-C3-O4 63°; O2-C3-O4-H14 62°; O2-C3-C5-C6 -172°; C3-C5-C6-N7 -173°; C5-C6-N7-H19 58°,12.62

## CO[C@](O)(CCN)C1CCC1

conformer,shape,energy above the lowest (kJ/mol)
1,C1-O2-C3-O4 -58°; O2-C3-O4-H15 -62°; O2-C3-C5-C6 95°; C3-C5-C6-N7 -45°; C5-C6-N7-H20 -49°; hydrogen bond O4-H···N7 1.94 Å,0.00
2,C1-O2-C3-O4 61°; O2-C3-O4-H15 65°; O2-C3-C5-C6 -55°; C3-C5-C6-N7 172°; C5-C6-N7-H20 -179°,5.12
3,C1-O2-C3-O4 -65°; O2-C3-O4-H15 -60°; O2-C3-C5-C6 55°; C3-C5-C6-N7 178°; C5-C6-N7-H20 60°,8.20
4,C1-O2-C3-O4 64°; O2-C3-O4-H15 58°; O2-C3-C5-C6 -173°; C3-C5-C6-N7 -173°; C5-C6-N7-H20 -177°,9.74
5,C1-O2-C3-O4 62°; O2-C3-O4-H15 58°; O2-C3-C5-C6 -57°; C3-C5-C6-N7 177°; C5-C6-N7-H20 -64°,10.57